# Bond dissociation enthalpy by substituent (calculated, gas phase, 298.15 K, ±2 kJ/mol)

substituent	molecule	product	bond dissociation enthalpy (kJ/mol)
isopropyl	CC(C)CNC(=O)OCS(C)(=O)=O	CC(C)CNC([O])=O + [CH2]S(C)(=O)=O	369.1
H	CNC(=O)OCS(C)(=O)=O	CNC([O])=O + [CH2]S(C)(=O)=O	370.5
methyl	CCNC(=O)OCS(C)(=O)=O	CCNC([O])=O + [CH2]S(C)(=O)=O	371.2
formyl	CS(=O)(=O)COC(=O)NCC=O	[CH2]S(C)(=O)=O + [O]C(=O)NCC=O	372.0
mercapto	CS(=O)(=O)COC(=O)NCS	[CH2]S(C)(=O)=O + [O]C(=O)NCS	372.7
phenyl	CS(=O)(=O)COC(=O)NCc1ccccc1	[CH2]S(C)(=O)=O + [O]C(=O)NCc1ccccc1	373.4
trifluoromethyl	CS(=O)(=O)COC(=O)NCC(F)(F)F	[CH2]S(C)(=O)=O + [O]C(=O)NCC(F)(F)F	374.7
chloro	CS(=O)(=O)COC(=O)NCCl	[CH2]S(C)(=O)=O + [O]C(=O)NCCl	375.1
methylthio	CSCNC(=O)OCS(C)(=O)=O	CSCNC([O])=O + [CH2]S(C)(=O)=O	375.4
hydroxymethyl	CS(=O)(=O)COC(=O)NCCO	[CH2]S(C)(=O)=O + [O]C(=O)NCCO	376.8
methoxycarbonyl	COC(=O)CNC(=O)OCS(C)(=O)=O	COC(=O)CNC([O])=O + [CH2]S(C)(=O)=O	377.8
carbamoyl	CS(=O)(=O)COC(=O)NCC(N)=O	[CH2]S(C)(=O)=O + NC(=O)CNC([O])=O	379.0

substituent	molecule	product	bond dissociation enthalpy (kJ/mol)
carbamoyl	NC(=O)c1ccc2nc(C(=O)O)[nH]c2c1	NC(=O)c1[c]c2[nH]c(C(=O)O)nc2cc1 + [H]	473.0
acetyl	CC(=O)c1ccc2nc(C(=O)O)[nH]c2c1	CC(=O)c1[c]c2[nH]c(C(=O)O)nc2cc1 + [H]	475.0
cyclopropyl	O=C(O)c1nc2ccc(C3CC3)cc2[nH]1	O=C(O)c1nc2ccc(C3CC3)[c]c2[nH]1 + [H]	476.8
phenyl	O=C(O)c1nc2ccc(-c3ccccc3)cc2[nH]1	O=C(O)c1nc2ccc(-c3ccccc3)[c]c2[nH]1 + [H]	477.7
amino	Nc1ccc2nc(C(=O)O)[nH]c2c1	Nc1[c]c2[nH]c(C(=O)O)nc2cc1 + [H]	481.0
formyl	O=Cc1ccc2nc(C(=O)O)[nH]c2c1	O=Cc1[c]c2[nH]c(C(=O)O)nc2cc1 + [H]	481.2
carboxy	O=C(O)c1ccc2nc(C(=O)O)[nH]c2c1	O=C(O)c1[c]c2[nH]c(C(=O)O)nc2cc1 + [H]	482.4
bromo	O=C(O)c1nc2ccc(Br)cc2[nH]1	O=C(O)c1nc2ccc(Br)[c]c2[nH]1 + [H]	482.8
chloro	O=C(O)c1nc2ccc(Cl)cc2[nH]1	O=C(O)c1nc2ccc(Cl)[c]c2[nH]1 + [H]	485.1
cyano	N#Cc1ccc2nc(C(=O)O)[nH]c2c1	N#Cc1[c]c2[nH]c(C(=O)O)nc2cc1 + [H]	485.1
fluoro	O=C(O)c1nc2ccc(F)cc2[nH]1	O=C(O)c1nc2ccc(F)[c]c2[nH]1 + [H]	488.9
nitro	O=C(O)c1nc2ccc([N+](=O)[O-])cc2[nH]1	O=C(O)c1nc2ccc([N+](=O)[O-])[c]c2[nH]1 + [H]	489.2

substituent	molecule	product	bond dissociation enthalpy (kJ/mol)
formyl	O=CC(O)C(=O)CO	O=C[CH]O + O=[C]CO	273.7
4-nitrophenyl	O=C(CO)C(O)c1ccc([N+](=O)[O-])cc1	O=[C]CO + O=[N+]([O-])c1ccc([CH]O)cc1	287.1
methoxycarbonyl	COC(=O)C(O)C(=O)CO	COC(=O)[CH]O + O=[C]CO	288.0
cyano	N#CC(O)C(=O)CO	N#C[CH]O + O=[C]CO	296.8
phenyl	O=C(CO)C(O)c1ccccc1	O=[C]CO + O[CH]c1ccccc1	300.9
carbamoyl	NC(=O)C(O)C(=O)CO	NC(=O)[CH]O + O=[C]CO	317.5
silyl	O=C(CO)C(O)[SiH3]	O=[C]CO + O[CH][SiH3]	332.7
chloro	O=C(CO)C(O)Cl	O=[C]CO + O[CH]Cl	341.1
carboxymethyl	O=C(O)CC(O)C(=O)CO	O=C(O)C[CH]O + O=[C]CO	344.2
2-oxopropyl	CC(=O)CC(O)C(=O)CO	CC(=O)C[CH]O + O=[C]CO	345.8
amino	NC(O)C(=O)CO	N[CH]O + O=[C]CO	346.9
methyl	CC(O)C(=O)CO	C[CH]O + O=[C]CO	347.9